# Calculated bond lengths and angles (isolated molecules, atoms numbered as in the SMILES, hydrogens last)

## Cc1ccc(/C=N/OC(=O)CCl)cc1

bond      length (Å)
C1-C2     1.501
C2:C3     1.399
C3:C4     1.384
C4:C5     1.399
C5-C6     1.460
C6=N7     1.278
N7-O8     1.415
O8-C9     1.368
C9=O10    1.191
C9-C11    1.515
C11-Cl12  1.763
C5:C13    1.394
C13:C14   1.390
C14:C2    1.392

angle       value (degrees)
C1-C2-C3    120.7
C1-C2-C14   121.0
C3-C2-C14   118.4
C2-C3-C4    121.3
C3-C4-C5    120.0
C4-C5-C6    122.3
C4-C5-C13   119.0
C6-C5-C13   118.6
C5-C6-N7    121.1
C6-N7-O8    108.8
N7-O8-C9    113.5
O8-C9-O10   118.1
O8-C9-C11   115.6
O10-C9-C11  126.3

## Cc1ccc(/C=N/OC(=O)CN(C)C)cc1

bond     length (Å)
C1-C2    1.501
C2:C3    1.392
C3:C4    1.390
C4:C5    1.394
C5-C6    1.461
C6=N7    1.277
N7-O8    1.414
O8-C9    1.370
C9=O10   1.194
C9-C11   1.524
C11-N12  1.437
N12-C13  1.453
N12-C14  1.453
C5:C15   1.399
C15:C16  1.384
C16:C2   1.399

angle       value (degrees)
C1-C2-C3    120.9
C1-C2-C16   120.7
C3-C2-C16   118.3
C2-C3-C4    120.8
C3-C4-C5    120.5
C4-C5-C6    118.9
C4-C5-C15   119.1
C6-C5-C15   122.0
C5-C6-N7    120.4
C6-N7-O8    108.6
N7-O8-C9    112.7
O8-C9-O10   125.1
O8-C9-C11   107.8
O10-C9-C11  127.1